Conformers, computed (gas phase, atoms numbered as in the SMILES, hydrogens last, from a machine-learned potential, ±0.004 eV)

**Cc1ccc(C[C@@H](C)OC(=O)CCO)cc1**

| conformer | shape | energy above the lowest (eV) |
| --- | --- | --- |
| 1 | C4-C5-C6-C7 94°; C5-C6-C7-C8 -175°; C6-C7-O9-C10 99°; C7-O9-C10-O11 7°; O9-C10-C12-C13 178°; hydrogen bond O14-H···O11 2.21 Å | 0.000 |
| 2 | C4-C5-C6-C7 75°; C5-C6-C7-C8 70°; C6-C7-O9-C10 82°; C7-O9-C10-O11 2°; O9-C10-C12-C13 -166°; hydrogen bond O14-H···O11 2.11 Å | 0.009 |
| 3 | C4-C5-C6-C7 79°; C5-C6-C7-C8 67°; C6-C7-O9-C10 156°; C7-O9-C10-O11 0°; O9-C10-C12-C13 -170°; hydrogen bond O14-H···O11 2.13 Å | 0.032 |
| 4 | C4-C5-C6-C7 98°; C5-C6-C7-C8 -55°; C6-C7-O9-C10 156°; C7-O9-C10-O11 -3°; O9-C10-C12-C13 170°; hydrogen bond O14-H···O11 2.13 Å | 0.052 |
| 5 | C4-C5-C6-C7 86°; C5-C6-C7-C8 -68°; C6-C7-O9-C10 77°; C7-O9-C10-O11 -2°; O9-C10-C12-C13 63° | 0.090 |

**c1ccc(SC[C@@H]2CCNO2)nc1**

| conformer | shape | energy above the lowest (eV) |
| --- | --- | --- |
| 1 | C3-C4-S5-C6 -176°; C4-S5-C6-C7 -104°; S5-C6-C7-C8 62° | 0.000 |
| 2 | C3-C4-S5-C6 -179°; C4-S5-C6-C7 -102°; S5-C6-C7-C8 60° | 0.001 |
| 3 | C3-C4-S5-C6 179°; C4-S5-C6-C7 -81°; S5-C6-C7-C8 -64° | 0.026 |
| 4 | C3-C4-S5-C6 177°; C4-S5-C6-C7 -77°; S5-C6-C7-C8 -62° | 0.036 |
| 5 | C3-C4-S5-C6 -179°; C4-S5-C6-C7 80°; S5-C6-C7-C8 -176° | 0.044 |

**N#CC[P@@H]c1ccc(C(F)(F)F)cc1**

| conformer | shape | energy above the lowest (eV) |
| --- | --- | --- |
| 1 | C2-C3-P4-C5 -53°; C3-P4-C5-C6 80°; C7-C8-C9-F10 -22° | 0.000 |
| 2 | C2-C3-P4-C5 -169°; C3-P4-C5-C6 79°; C7-C8-C9-F10 -24° | 0.073 |

**CC(C)[C@@H]1CCCC[C@@H]1Cl**

| conformer | shape | energy above the lowest (eV) |
| --- | --- | --- |
| 1 | C1-C2-C4-C5 174°; C2 on C4 equatorial; Cl10 on C9 axial | 0.000 |
| 2 | C1-C2-C4-C5 37°; C2 on C4 equatorial; Cl10 on C9 axial | 0.092 |
| 3 | C1-C2-C4-C5 179° | 0.253 |
| 4 | C1-C2-C4-C5 -61° | 0.288 |

**O=C(O)/C(=C/[N+](=O)[O-])C1CC1**

| conformer | shape | energy above the lowest (eV) |
| --- | --- | --- |
| 1 | O1-C2-O3-H12 1°; O1-C2-C4-C5 -171°; C4-C5-N6-O7 -52°; C2-C4-C9-C10 66° | 0.000 |
| 2 | O1-C2-O3-H12 -176°; O1-C2-C4-C5 0°; C4-C5-N6-O7 -132°; C2-C4-C9-C10 -61° | 0.123 |

**CN(C)[C@@H]1CCC=C[C@@H]1N**

| conformer | shape | energy above the lowest (eV) |
| --- | --- | --- |
| 1 | C1-N2-C4-C5 -54°; C8-C9-N10-H25 -163° | 0.000 |
| 2 | C1-N2-C4-C5 -172°; C8-C9-N10-H25 -176° | 0.053 |
| 3 | C1-N2-C4-C5 -93°; C8-C9-N10-H25 43° | 0.084 |
| 4 | C1-N2-C4-C5 50°; C8-C9-N10-H25 35° | 0.133 |
| 5 | C1-N2-C4-C5 54°; C8-C9-N10-H25 160° | 0.175 |